Computed reaction energies (gas phase, 298.15 K, from a machine-learned potential, ±0.6 kcal/mol)

{"reaction": "C1=CN(C2CC2)CCO1 + water (O) ⇌ OC1CN(C2CC2)CCO1", "type": "reverse of the loss of water", "delta_h_kcal_per_mol": -13.3, "gibbs_energy_of_reaction_kcal_per_mol": -1.1}
{"reaction": "OC1OCCN(C2CC2)C1Cl + hydrogen chloride (Cl) ⇌ OC1CN(C2CC2)CCO1 + chlorine (ClCl)", "type": "reverse of the chlorination of a saturated carbon", "delta_h_kcal_per_mol": 33.3, "gibbs_energy_of_reaction_kcal_per_mol": 32.8}